Conformers of CC(C)C/C(=N/O)C(F)F (computed, gas phase, atoms numbered as in the SMILES, hydrogens last, ±0.4 kJ/mol):

| conformer | shape | energy above the lowest (kJ/mol) |
| --- | --- | --- |
| 1 | C1-C2-C4-C5 -176°; C2-C4-C5-N6 -114°; C5-N6-O7-H20 179°; C4-C5-C8-F9 -88° | 0.0 |
| 2 | C1-C2-C4-C5 64°; C2-C4-C5-N6 -97°; C5-N6-O7-H20 -180°; C4-C5-C8-F9 -38° | 3.8 |
| 3 | C1-C2-C4-C5 -63°; C2-C4-C5-N6 -53°; C5-N6-O7-H20 180°; C4-C5-C8-F9 55° | 5.7 |
| 4 | C1-C2-C4-C5 58°; C2-C4-C5-N6 -99°; C5-N6-O7-H20 177°; C4-C5-C8-F9 -101° | 8.0 |